# Computed electron affinities of radicals (gas phase, 298.15 K, from a machine-learned potential, ±0.02 eV)

| radical | anion | electron affinity (eV) |
| --- | --- | --- |
| [C]#Cc1ncc(F)cn1 | [C-]#Cc1ncc(F)cn1 | 3.588 |
| [CH2]C(=O)NCC(=O)N(C)CC(C)C | [CH2-]C(=O)NCC(=O)N(C)CC(C)C | 1.797 |
| CC(=O)[N]CC(=O)N(C)CC(C)C | CC(=O)[N-]CC(=O)N(C)CC(C)C | 3.132 |
| CC(=O)N[CH]C(=O)N(C)CC(C)C | CC(=O)N[CH-]C(=O)N(C)CC(C)C | 1.555 |
| NC(=O)[CH]SCS | NC(=O)[CH-]SCS | 2.043 |
| NC(=O)CSC[S] | NC(=O)CSC[S-] | 3.000 |
| CC([O])CCC1CC1 | CC([O-])CCC1CC1 | 2.062 |
| COP([O])(=O)OCC(N)=O | COP(=O)([O-])OCC(N)=O | 4.916 |
| [C]#CC(N)C(=O)OCC(F)(F)F | [C-]#CC(N)C(=O)OCC(F)(F)F | 3.519 |
| C#C[C](N)C(=O)OCC(F)(F)F | C#C[C-](N)C(=O)OCC(F)(F)F | 1.754 |
| C#CC([NH])C(=O)OCC(F)(F)F | C#CC([NH-])C(=O)OCC(F)(F)F | 1.877 |
| [CH2]C(=O)C1CCCC(CC)O1 | [CH2-]C(=O)C1CCCC(CC)O1 | 1.914 |
| CC[CH]C(=O)c1cccc(C(=O)OC)c1 | CC[CH-]C(=O)c1cccc(C(=O)OC)c1 | 2.143 |